Calculated isomers (isolated molecules, 298.15 K)

**C12H14F2N2 (±1.1 kJ/mol)**

| isomer | relative enthalpy (kJ/mol) |
| --- | --- |
| C=C[C@H](N/C=C\c1ccc(N)cc1)C(F)F | 0.6 |
| C=C[C@H](N/C=C/c1ccc(N)cc1)C(F)F | 0.0 |

**C15H23N3O3SSi (±1.4 kJ/mol)**

| isomer | relative enthalpy (kJ/mol) |
| --- | --- |
| COC(=O)[C@]1(C#Cc2ccn[nH]2)CC[C@@H](S[C@H](O)[Si](C)(C)C)N1 | 18.8 |
| COC(=O)[C@]1(C#Cc2ccn[nH]2)CC[C@@H](S[C@@H](O)[Si](C)(C)C)N1 | 0.0 |
| COC(=O)[C@]1(C#Cc2ccn[nH]2)CC[C@H](S[C@H](O)[Si](C)(C)C)N1 | 27.3 |
| COC(=O)[C@]1(C#Cc2ccn[nH]2)CC[C@H](S[C@@H](O)[Si](C)(C)C)N1 | 24.8 |

**C15H15N3O4 (±1.3 kJ/mol)**

| isomer | relative enthalpy (kJ/mol) |
| --- | --- |
| O=C(N[C@H]1CC[C@@H](C(=O)Oc2nnco2)C1)c1ccccc1 | 0.0 |
| O=C(N[C@H]1CC[C@H](C(=O)Oc2nnco2)C1)c1ccccc1 | 11.2 |

**C16H24FN3 (±1.3 kJ/mol)**

| isomer | relative enthalpy (kJ/mol) |
| --- | --- |
| C[C@H](Cc1ccccc1)[C@H]1CN[C@H](F)[C@@]2(N)CCN[C@@H]12 | 0.0 |
| C[C@H](Cc1ccccc1)[C@H]1CN[C@@H](F)[C@]2(N)CCN[C@@H]12 | 39.8 |
| C[C@H](Cc1ccccc1)[C@@H]1CN[C@H](F)[C@@]2(N)CCN[C@H]12 | 31.4 |
| C[C@H](Cc1ccccc1)[C@H]1CN[C@H](F)[C@@]2(N)CCN[C@H]12 | 2.7 |

**C6H8O3 (±1.7 kJ/mol)**

| isomer | relative enthalpy (kJ/mol) |
| --- | --- |
| O=C(O)/C=C/C=C/CO | 2.8 |
| O=C(O)/C=C/C[C@H]1CO1 | 64.8 |
| CC(=O)O/C=C\C=C/O | 23.1 |
| COC(=O)C/C=C/C=O | 8.5 |
| CC(=O)OC/C=C/C=O | 0.0 |
| COC(=O)/C=C/C=C/O | 24.4 |

**C11H10O3 (±3 kJ/mol)**

| isomer | relative enthalpy (kJ/mol) |
| --- | --- |
| CC(=O)Oc1ccc2cc(C)oc2c1 | 48.2 |
| CC(=O)Oc1cc2ccc(C)cc2o1 | 61.0 |
| CCc1ccc2cc(C(=O)O)oc2c1 | 24.1 |
| CCc1cc2ccc(C(=O)O)cc2o1 | 0.0 |